Distorted molecules: computed positions (Å), relaxed positions (Å), forces (eV/Å, ±0.009) and work on the way back, half of force times distance (eV); atoms in the order of the SMILES, hydrogens last

**c1csc(C2CCC2)c1**

Positions:
C1 1.03 3.07 -0.06
C2 2.15 2.28 -0.01
S3 1.92 0.54 -0.43
C4 0.25 0.58 0.00
C5 -0.57 -0.59 0.17
C6 -0.91 -1.39 -1.13
C7 -0.86 -2.40 -0.02
C8 -0.27 -1.50 1.02
C9 -0.14 2.17 0.17
H10 0.94 3.92 0.37
H11 3.25 2.93 -0.35
H12 -1.83 0.10 0.27
H13 -1.52 -1.16 -1.73
H14 0.26 -1.36 -1.63
H15 -2.05 -2.63 0.20
H16 -0.51 -3.24 -0.19
H17 0.75 -1.66 0.99
H18 -0.62 -1.57 2.05
H19 -1.06 2.45 0.39

Relaxed positions:
C1 0.99 2.99 0.12
C2 2.15 2.34 -0.18
S3 1.90 0.65 -0.31
C4 0.21 0.80 0.04
C5 -0.68 -0.39 0.09
C6 -0.74 -1.38 -1.10
C7 -0.95 -2.52 -0.08
C8 -0.33 -1.60 1.00
C9 -0.11 2.11 0.25
H10 0.93 4.06 0.25
H11 3.13 2.75 -0.33
H12 -1.69 -0.05 0.33
H13 -1.49 -1.21 -1.86
H14 0.24 -1.46 -1.57
H15 -2.01 -2.68 0.11
H16 -0.47 -3.48 -0.27
H17 0.76 -1.73 1.04
H18 -0.74 -1.61 2.00
H19 -1.12 2.42 0.48

Forces:
C1 -2.42 -8.90 0.48
C2 4.34 1.75 -3.41
S3 -0.10 1.92 1.30
C4 0.05 7.84 0.09
C5 -7.61 13.99 -7.49
C6 15.27 -2.46 9.11
C7 -9.10 2.83 1.66
C8 0.49 -8.13 5.52
C9 6.85 -5.58 -2.55
H10 -0.06 6.08 1.80
H11 -3.05 -2.62 1.23
H12 3.11 -2.12 0.51
H13 -9.16 2.94 -8.21
H14 -3.20 -0.45 0.56
H15 2.77 0.50 -0.06
H16 3.89 -8.66 -1.72
H17 2.40 -0.40 0.40
H18 -0.03 0.28 -0.31
H19 -4.43 1.18 1.08

Work:
C1 0.45
C2 0.34
S3 0.18
C4 0.86
C5 2.12
C6 1.42
C7 0.19
C8 0.34
C9 0.17
H10 0.32
H11 0.43
H12 0.39
H13 0.32
H14 0.07
H15 0.05
H16 1.19
H17 0.04
H18 0.00
H19 0.16

Sum of the work: 9.04 eV. Energy above the relaxed shape: 9.33 eV

**C[C@H](O)[C@@H](O)S**

Positions:
C1 -0.67 -1.40 0.94
C2 0.10 0.09 0.63
O3 -0.90 1.04 0.85
C4 0.80 0.18 -0.77
O5 -0.21 0.15 -1.62
S6 1.76 1.63 -0.70
H7 -1.07 -1.55 1.64
H8 -1.42 -1.49 -0.05
H9 0.06 -2.34 0.81
H10 0.85 -0.01 1.68
H11 -1.47 0.97 0.20
H12 1.38 -0.68 -0.85
H13 0.11 0.61 -2.24
H14 0.91 2.59 -0.09

Relaxed positions:
C1 -0.65 -1.39 0.74
C2 0.03 -0.03 0.69
O3 -0.89 1.02 0.90
C4 0.76 0.18 -0.63
O5 -0.24 0.17 -1.64
S6 1.76 1.69 -0.65
H7 -1.16 -1.51 1.69
H8 -1.37 -1.47 -0.07
H9 0.08 -2.19 0.63
H10 0.76 0.05 1.50
H11 -1.48 1.02 0.14
H12 1.48 -0.63 -0.80
H13 0.11 0.65 -2.40
H14 0.81 2.45 -0.09

Forces:
C1 10.46 2.39 -21.99
C2 0.19 -4.43 5.25
O3 5.07 1.07 4.67
C4 -1.23 -0.03 5.89
O5 -4.94 -4.14 3.65
S6 0.98 2.41 -0.28
H7 -9.64 -2.41 17.16
H8 1.63 -0.02 2.72
H9 -1.20 2.21 0.01
H10 -1.64 1.28 -3.43
H11 -4.42 -0.52 -5.02
H12 1.84 -1.25 -0.15
H13 2.33 5.04 -7.84
H14 0.56 -1.60 -0.64

Work:
C1 2.32
C2 0.42
O3 0.13
C4 0.44
O5 0.00
S6 0.07
H7 0.81
H8 0.01
H9 0.15
H10 0.42
H11 0.16
H12 0.06
H13 0.73
H14 0.08

Sum of the work: 5.79 eV. Energy above the relaxed shape: 5.20 eV

**C/C=C\[C@H](C=O)C1CC1**

Positions:
C1 2.34 -1.70 0.47
C2 1.95 -0.45 1.20
C3 0.93 0.36 0.90
C4 -0.01 0.17 -0.27
C5 0.69 0.57 -1.54
O6 0.97 -0.19 -2.44
C7 -1.27 0.99 -0.11
C8 -2.43 0.39 0.64
C9 -2.37 0.42 -0.78
H10 3.37 -1.63 0.12
H11 2.28 -2.56 1.13
H12 1.71 -1.88 -0.40
H13 2.56 -0.19 2.06
H14 0.77 1.24 1.50
H15 -0.28 -0.89 -0.37
H16 0.95 1.64 -1.61
H17 -1.10 2.05 0.02
H18 -2.31 -0.61 1.02
H19 -3.02 1.05 1.26
H20 -2.44 -0.30 -1.48
H21 -3.15 1.36 -1.23

Relaxed positions:
C1 2.34 -1.70 0.47
C2 1.95 -0.45 1.20
C3 0.93 0.36 0.90
C4 -0.01 0.17 -0.27
C5 0.69 0.57 -1.54
O6 0.97 -0.19 -2.44
C7 -1.27 0.99 -0.11
C8 -2.43 0.39 0.64
C9 -2.50 0.58 -0.85
H10 3.37 -1.63 0.12
H11 2.28 -2.56 1.13
H12 1.71 -1.88 -0.40
H13 2.56 -0.19 2.06
H14 0.77 1.24 1.50
H15 -0.28 -0.89 -0.37
H16 0.95 1.64 -1.61
H17 -1.10 2.05 0.02
H18 -2.31 -0.61 1.02
H19 -3.02 1.05 1.26
H20 -2.44 -0.30 -1.48
H21 -3.15 1.36 -1.23

Forces:
C1 0.00 0.01 -0.01
C2 0.02 0.03 0.05
C3 0.13 -0.05 -0.06
C4 0.42 0.08 0.53
C5 -0.02 -0.01 -0.03
O6 -0.02 0.03 0.04
C7 2.58 -0.24 0.99
C8 0.40 -1.37 2.47
C9 -5.89 6.87 -3.44
H10 0.00 0.00 0.00
H11 0.00 -0.01 0.00
H12 0.00 -0.01 0.01
H13 -0.01 -0.02 0.00
H14 0.00 -0.01 0.00
H15 0.00 0.02 0.02
H16 0.02 0.00 0.00
H17 -0.20 -0.01 -0.35
H18 0.27 0.09 0.58
H19 -0.24 -0.03 -0.35
H20 0.45 -2.69 -1.54
H21 2.09 -2.68 1.08

Work:
C1 0.00
C2 0.00
C3 0.00
C4 0.00
C5 0.00
O6 0.00
C7 0.00
C8 0.00
C9 1.05
H10 0.00
H11 0.00
H12 0.00
H13 0.00
H14 0.00
H15 0.00
H16 0.00
H17 0.00
H18 0.00
H19 0.00
H20 0.00
H21 0.00

Sum of the work: 1.05 eV. Energy above the relaxed shape: 1.18 eV

**C[S@](=O)[C@H]1N[C@H]1C(C)(C)C**

Positions:
C1 -0.31 -2.97 -0.38
S2 -1.02 -2.04 0.99
O3 -2.24 -2.80 1.35
C4 -1.58 -0.63 0.06
N5 -1.77 0.56 0.83
C6 -0.86 0.61 -0.31
C7 0.61 1.05 -0.01
C8 1.39 0.76 -1.25
C9 1.21 0.33 1.19
C10 0.56 2.47 0.19
H11 0.52 -2.44 -0.81
H12 -1.09 -3.07 -1.17
H13 -0.04 -3.95 -0.05
H14 -2.32 -0.92 -0.62
H15 -2.65 1.02 0.63
H16 -1.23 1.04 -1.20
H17 1.46 -0.38 -1.48
H18 1.04 1.17 -2.10
H19 2.47 0.99 -1.15
H20 0.51 0.42 2.07
H21 1.38 -0.74 1.05
H22 2.19 0.81 1.46
H23 0.03 2.74 1.10
H24 0.14 3.05 -0.66
H25 1.62 2.92 0.33

Relaxed positions:
C1 -0.33 -2.95 -0.40
S2 -1.00 -2.06 1.01
O3 -2.25 -2.78 1.38
C4 -1.56 -0.64 0.06
N5 -1.78 0.57 0.85
C6 -0.84 0.61 -0.28
C7 0.60 1.01 -0.03
C8 1.41 0.68 -1.28
C9 1.21 0.33 1.19
C10 0.60 2.52 0.20
H11 0.53 -2.41 -0.80
H12 -1.11 -3.05 -1.15
H13 -0.03 -3.93 -0.04
H14 -2.35 -0.97 -0.61
H15 -2.67 0.99 0.62
H16 -1.23 1.06 -1.20
H17 1.41 -0.39 -1.48
H18 1.01 1.20 -2.15
H19 2.45 1.00 -1.15
H20 0.57 0.44 2.06
H21 1.38 -0.73 1.02
H22 2.18 0.79 1.41
H23 0.02 2.77 1.09
H24 0.16 3.05 -0.65
H25 1.61 2.89 0.34

Forces:
C1 -1.16 0.57 -1.02
S2 0.48 -0.70 0.35
O3 -0.27 0.11 0.07
C4 0.91 -0.11 0.03
N5 -0.47 0.90 0.17
C6 1.60 -0.20 1.44
C7 -1.05 -2.83 -0.72
C8 2.63 -4.06 1.29
C9 0.03 0.64 1.28
C10 1.66 3.81 0.82
H11 0.51 0.18 -0.06
H12 0.43 0.03 0.61
H13 0.16 -0.34 0.37
H14 -1.16 -0.54 -0.84
H15 0.02 -0.21 0.12
H16 -0.40 0.50 -0.85
H17 -0.44 1.55 0.51
H18 -1.23 1.65 -2.55
H19 -0.42 0.43 0.12
H20 0.75 -0.01 -0.72
H21 0.00 0.19 -0.26
H22 -0.92 -0.44 -0.24
H23 -0.27 0.03 0.04
H24 -0.02 -0.42 0.27
H25 -1.37 -0.73 -0.24

Work:
C1 0.03
S2 0.02
O3 0.00
C4 0.01
N5 0.01
C6 0.04
C7 0.07
C8 0.17
C9 0.00
C10 0.13
H11 0.00
H12 0.00
H13 0.00
H14 0.03
H15 0.00
H16 0.01
H17 0.00
H18 0.11
H19 0.01
H20 0.03
H21 0.00
H22 0.01
H23 0.00
H24 0.00
H25 0.02

Sum of the work: 0.70 eV. Energy above the relaxed shape: 0.66 eV